Computed positions (Å) and forces (eV/Å, ±0.009), distorted molecules. Atoms in the order of the SMILES, hydrogens last

C[S@](=O)[C@](N)(O)CF

Energy above the relaxed shape: 0.755 eV

atom x y z Fx Fy Fz
C1 0.294 1.129 1.756 -0.024 -0.004 0.028
S2 -0.118 -0.549 1.304 0.058 0.119 -0.174
O3 1.126 -1.350 1.530 0.224 -0.013 -0.121
C4 -0.052 -0.387 -0.548 -1.895 0.732 -0.713
N5 -0.416 -1.709 -0.988 0.235 -0.112 0.093
O6 1.116 0.130 -0.997 4.719 -3.226 3.290
C7 -1.067 0.568 -1.135 -0.981 -0.149 0.290
F8 -0.782 1.882 -0.835 -0.011 -0.006 0.016
H9 -0.558 1.778 1.569 0.010 -0.012 -0.005
H10 1.159 1.451 1.183 0.010 0.006 -0.015
H11 0.521 1.091 2.820 0.007 -0.001 -0.016
H12 0.132 -2.399 -0.486 -0.005 -0.041 -0.008
H13 -0.193 -1.801 -1.972 -0.003 0.007 0.005
H14 1.832 -0.510 -0.337 -2.259 2.632 -2.652
H15 -1.054 0.460 -2.221 0.035 -0.041 0.033
H16 -2.058 0.325 -0.756 -0.119 0.109 -0.052

Bond to hydrogen, length, relaxed length, force on H away from its neighbour:
C1–H9 1.087 1.087 -0.014
C1–H10 1.086 1.086 0.018
C1–H11 1.089 1.089 -0.014
N5–H12 1.014 1.014 0.021
N5–H13 1.013 1.013 -0.006
O6–H14 1.165 0.971 -4.336
C7–H15 1.091 1.091 -0.028
C7–H16 1.088 1.088 0.066

C#CC(=C)CO/C=C/c1ccc(C)cc1

Energy above the relaxed shape: 1.422 eV

atom x y z Fx Fy Fz
C1 -0.700 -0.856 -6.128 -0.012 -0.010 0.035
C2 -1.162 -1.243 -5.081 0.007 0.006 -0.077
C3 -1.661 -1.654 -3.806 0.068 0.057 -0.075
C4 -2.631 -2.566 -3.681 0.037 0.035 0.045
C5 -1.000 -0.974 -2.640 -0.298 -0.272 -1.335
O6 -1.557 -1.448 -1.435 0.403 0.329 -2.631
C7 -0.932 -0.853 -0.469 -7.234 -6.759 7.430
C8 -0.060 -0.023 -0.188 5.065 4.852 -0.945
C9 0.459 0.459 1.098 -0.169 -0.185 0.261
C10 1.097 1.702 1.153 -0.043 -0.024 -0.063
C11 1.593 2.204 2.349 -0.014 -0.015 -0.014
C12 1.475 1.482 3.535 0.000 -0.026 -0.006
C13 2.040 2.012 4.822 -0.016 0.022 0.017
C14 0.848 0.237 3.480 0.024 -0.005 0.029
C15 0.357 -0.272 2.286 -0.030 -0.020 -0.117
H16 -0.308 -0.530 -7.059 0.000 -0.001 0.002
H17 -3.067 -3.021 -4.556 -0.014 -0.013 -0.011
H18 -2.986 -2.857 -2.705 -0.012 -0.009 0.005
H19 -1.142 0.109 -2.721 -0.019 -0.039 0.011
H20 0.076 -1.170 -2.662 -0.032 -0.027 0.014
H21 -1.509 -1.378 0.567 1.693 1.510 -2.541
H22 0.365 0.430 -1.073 0.622 0.579 0.033
H23 1.195 2.286 0.247 0.000 -0.009 -0.003
H24 2.076 3.172 2.361 -0.005 -0.002 -0.007
H25 1.904 3.090 4.893 0.008 -0.006 0.004
H26 1.558 1.550 5.682 0.004 -0.001 -0.006
H27 3.110 1.809 4.892 -0.002 -0.003 -0.004
H28 0.754 -0.350 4.386 0.002 0.013 -0.026
H29 -0.094 -1.255 2.277 -0.031 0.024 -0.021

Bond to hydrogen, length, relaxed length, force on H away from its neighbour:
C1–H16 1.061 1.061 -0.002
C4–H17 1.078 1.078 0.020
C4–H18 1.079 1.079 0.011
C5–H19 1.095 1.095 -0.037
C5–H20 1.094 1.094 -0.027
C7–H21 1.297 1.080 -3.394
C8–H22 1.081 1.081 0.460
C10–H23 1.082 1.082 -0.002
C11–H24 1.082 1.082 -0.004
C13–H25 1.089 1.089 -0.007
C13–H26 1.089 1.089 -0.006
C13–H27 1.091 1.091 -0.002
C14–H28 1.084 1.084 -0.029
C15–H29 1.082 1.082 -0.009

O/C=C/C=C/C=C/c1ccc(C(F)(F)F)cc1

Energy above the relaxed shape: 11.941 eV

atom x y z Fx Fy Fz
O1 3.861 5.895 -0.810 5.102 14.568 -4.473
C2 3.596 4.845 -0.404 -4.017 -12.810 4.526
C3 2.449 4.294 -0.822 0.830 -6.429 3.729
C4 2.119 2.672 -0.229 -2.221 7.633 -5.620
C5 0.983 2.316 -0.827 -0.026 -6.463 4.143
C6 0.450 0.817 -0.235 21.117 9.854 3.038
C7 -0.580 0.407 -0.460 -19.674 -7.912 -4.782
C8 -1.202 -0.872 -0.044 4.386 -4.736 0.955
C9 -2.282 -1.604 -0.808 9.399 -3.184 9.873
C10 -2.720 -2.665 -0.143 -3.045 -6.837 0.524
C11 -1.924 -3.596 0.793 -2.803 5.022 -5.264
C12 -2.298 -4.878 1.196 -5.919 -1.195 -4.643
F13 -3.648 -4.998 0.789 -0.529 0.045 -0.838
F14 -1.770 -5.906 0.628 2.311 -1.372 -0.980
F15 -2.440 -5.081 2.385 1.209 -0.841 7.454
C16 -0.718 -3.182 0.966 7.163 2.962 5.758
C17 -0.224 -1.807 0.866 -10.879 -1.666 -6.536
H18 3.188 6.315 -1.379 0.556 -0.511 0.465
H19 4.305 4.304 0.355 -1.243 1.232 -1.598
H20 1.755 4.712 -1.480 -0.838 0.686 -0.974
H21 2.654 2.541 0.616 1.465 -1.696 2.247
H22 0.242 2.760 -1.421 -0.113 1.028 -1.097
H23 1.358 0.315 0.279 -1.912 0.774 -0.409
H24 -1.220 0.876 -1.222 -0.027 0.472 0.469
H25 -2.765 -1.013 -1.259 -7.174 7.281 -7.134
H26 -3.724 -3.191 -0.480 2.047 1.400 0.705
H27 -0.121 -3.739 1.830 -0.690 0.530 -2.251
H28 0.581 -1.481 1.254 5.525 2.169 2.715

Bond to hydrogen, length, relaxed length, force on H away from its neighbour:
O1–H18 0.976 0.962 -0.874
C2–H19 1.171 1.081 -2.357
C3–H20 1.044 1.086 1.446
C4–H21 1.009 1.087 2.880
C5–H22 1.048 1.085 1.137
C6–H23 1.158 1.084 -2.017
C7–H24 1.100 1.085 -0.108
C9–H25 0.887 1.082 12.391
C10–H26 1.182 1.079 -2.562
C16–H27 1.189 1.081 -2.231
C17–H28 0.951 1.080 6.526

C#CCNC(=O)Cc1ccc([N+](=O)[O-])cc1

Energy above the relaxed shape: 0.827 eV

atom x y z Fx Fy Fz
C1 -0.832 0.554 4.152 -0.019 -0.041 -0.123
C2 0.092 0.000 3.636 1.619 -0.379 -0.662
C3 1.285 -0.611 2.993 -1.204 -0.999 0.913
N4 1.171 -0.519 1.572 -2.449 1.274 -1.799
C5 2.174 -0.921 0.772 -0.295 0.406 -0.442
O6 3.191 -1.388 1.226 0.830 -0.447 0.227
C7 2.003 -0.731 -0.742 0.468 -0.023 -0.060
C8 0.660 -0.248 -1.209 1.119 0.490 0.136
C9 -0.333 -1.144 -1.472 -4.070 0.626 -0.538
C10 -1.683 -0.701 -1.832 3.236 2.528 0.387
C11 -1.825 0.740 -1.984 -0.600 -4.347 0.096
N12 -3.122 1.232 -2.426 -0.201 -6.745 0.703
O13 -3.249 2.345 -2.625 -0.737 6.861 -1.099
O14 -4.011 0.370 -2.591 0.558 0.437 0.220
C15 -0.783 1.581 -1.780 -0.728 2.844 -0.205
C16 0.423 1.114 -1.370 1.698 0.053 0.297
H17 -1.654 1.045 4.552 -0.790 0.418 0.467
H18 1.295 -1.684 3.295 0.264 0.674 -0.148
H19 2.210 -0.158 3.308 0.239 0.187 0.312
H20 0.300 -0.077 1.143 1.878 -0.983 0.993
H21 2.832 -0.064 -1.067 -0.600 -0.309 0.237
H22 2.217 -1.708 -1.181 0.012 0.091 0.076
H23 -0.225 -2.182 -1.311 0.416 -0.944 0.025
H24 -2.487 -1.365 -2.013 -0.512 -0.402 -0.091
H25 -0.975 2.672 -1.920 0.317 -1.052 0.112
H26 1.258 1.804 -1.201 -0.450 -0.218 -0.036

Bond to hydrogen, length, relaxed length, force on H away from its neighbour:
C1–H17 1.038 1.062 1.004
C3–H18 1.115 1.091 -0.686
C3–H19 1.077 1.089 0.375
N4–H20 1.067 1.004 -2.340
C7–H21 1.113 1.089 -0.702
C7–H22 1.092 1.089 -0.110
C9–H23 1.056 1.081 0.974
C10–H24 1.058 1.079 0.657
C15–H25 1.117 1.078 -1.096
C16–H26 1.096 1.082 -0.485